Computed bond strengths (gas phase, 298.15 K, ±0.02 eV)

C=COC(C=CC=O)C(=O)OC

bond: radicals formed; bond dissociation enthalpy (eV)
C-O: [CH]=C + COC(=O)C([O])C=CC=O; 4.452
C-O: C=C[O] + COC(=O)[CH]C=CC=O; 1.935
C-C: C=CO[CH]C(=O)OC + [CH]=CC=O; 3.993
C-C: [CH]=CC(OC=C)C(=O)OC + [CH]=O; 4.245
C-C: C=CO[CH]C=CC=O + CO[C]=O; 3.014
C-O: C=COC([C]=O)C=CC=O + C[O]; 4.329
C-O: C=COC(C=CC=O)C([O])=O + [CH3]; 3.906
C-H: [CH]=COC(C=CC=O)C(=O)OC + [H]; 4.897
C-H: C=[C]OC(C=CC=O)C(=O)OC + [H]; 4.811
C-H: C=CO[C](C=CC=O)C(=O)OC + [H]; 3.361
C-H: C=COC([C]=CC=O)C(=O)OC + [H]; 4.871
C-H: C=COC(C=[C]C=O)C(=O)OC + [H]; 4.972
C-H: C=COC(C=C[C]=O)C(=O)OC + [H]; 3.933
C-H: [CH2]OC(=O)C(C=CC=O)OC=C + [H]; 4.416

BrC12CCNCC1CC2

C-Br: [Br] + C1C[C]2CCC2CN1; 3.191
C-H: BrC12[CH]CNCC1CC2 + [H]; 4.154
C-H: BrC12C[CH]NCC1CC2 + [H]; 4.001
N-H: BrC12CC[N]CC1CC2 + [H]; 4.109
C-H: BrC12CCN[CH]C1CC2 + [H]; 3.882
C-H: BrC12CCNC[C]1CC2 + [H]; 4.289
C-H: BrC12C[CH]C1CNCC2 + [H]; 4.391
C-H: BrC12[CH]CC1CNCC2 + [H]; 4.305

O=CCC(=O)NCC(F)(F)F

C-C: [CH]=O + [CH2]C(=O)NCC(F)(F)F; 3.486
C-C: [CH2]C=O + O=[C]NCC(F)(F)F; 3.570
C-N: O=[C]CC=O + [NH]CC(F)(F)F; 4.332
C-N: [NH]C(=O)CC=O + [CH2]C(F)(F)F; 4.301
C-C: [CH2]NC(=O)CC=O + F[C](F)F; 4.002
C-F: O=CCC(=O)NC[C](F)F + [F]; 5.544
C-H: O=[C]CC(=O)NCC(F)(F)F + [H]; 3.931
C-H: O=C[CH]C(=O)NCC(F)(F)F + [H]; 3.919
N-H: O=CCC(=O)[N]CC(F)(F)F + [H]; 4.861
C-H: O=CCC(=O)N[CH]C(F)(F)F + [H]; 4.109

CC(=O)Nc1c[nH]c(CO)n1

C-C: [CH3] + O=[C]Nc1c[nH]c(CO)n1; 3.871
C-N: C[C]=O + [NH]c1c[nH]c(CO)n1; 3.568
C-N: CC([NH])=O + OCc1n[c]c[nH]1; 5.129
C-C: CC(=O)Nc1c[nH][c]n1 + [CH2]O; 4.630
C-O: [CH2]c1nc(NC(C)=O)c[nH]1 + [OH]; 3.497
C-H: [CH2]C(=O)Nc1c[nH]c(CO)n1 + [H]; 4.236
N-H: CC(=O)[N]c1c[nH]c(CO)n1 + [H]; 4.136
C-H: CC(=O)Nc1[c][nH]c(CO)n1 + [H]; 5.310
N-H: CC(=O)NC1=C[N]C(CO)=N1 + [H]; 3.772
C-H: CC(=O)Nc1c[nH]c([CH]O)n1 + [H]; 3.646
O-H: CC(=O)Nc1c[nH]c(C[O])n1 + [H]; 4.547

c1cc2ncc(OC(c3cnns3)n3ccnn3)cc2cn1

C-O: [c]1cnc2ccncc2c1 + [O]C(c1cnns1)n1ccnn1; 4.532
C-O: [O]c1cnc2ccncc2c1 + [CH](c1cnns1)n1ccnn1; 2.209
C-C: [CH](Oc1cnc2ccncc2c1)n1ccnn1 + [c]1cnns1; 4.458
C-N: [CH](Oc1cnc2ccncc2c1)c1cnns1 + C1=CN=N[N]1; 3.464
C-H: [c]1cc2ncc(OC(c3cnns3)n3ccnn3)cc2cn1 + [H]; 4.712
C-H: [c]1cncc2cc(OC(c3cnns3)n3ccnn3)cnc12 + [H]; 5.006
C-H: [c]1nc2ccncc2cc1OC(c1cnns1)n1ccnn1 + [H]; 4.624
C-H: c1cc2ncc(O[C](c3cnns3)n3ccnn3)cc2cn1 + [H]; 3.633
C-H: [c]1nnsc1C(Oc1cnc2ccncc2c1)n1ccnn1 + [H]; 5.102
C-H: [c]1cnnn1C(Oc1cnc2ccncc2c1)c1cnns1 + [H]; 5.305
C-H: [c]1cn(C(Oc2cnc3ccncc3c2)c2cnns2)nn1 + [H]; 5.214
C-H: [c]1c(OC(c2cnns2)n2ccnn2)cnc2ccncc12 + [H]; 4.909
C-H: [c]1nccc2ncc(OC(c3cnns3)n3ccnn3)cc12 + [H]; 4.618

FC(F)(F)c1nc(CCc2cnccn2)ns1

C-F: [F] + F[C](F)c1nc(CCc2cnccn2)ns1; 5.054
C-C: F[C](F)F + [c]1nc(CCc2cnccn2)ns1; 4.568
C-C: FC(F)(F)c1n[c]ns1 + [CH2]Cc1cnccn1; 4.787
C-C: [CH2]c1nsc(C(F)(F)F)n1 + [CH2]c1cnccn1; 3.068
C-C: [CH2]Cc1nsc(C(F)(F)F)n1 + [c]1cnccn1; 4.391
C-H: FC(F)(F)c1nc([CH]Cc2cnccn2)ns1 + [H]; 3.934
C-H: FC(F)(F)c1nc(C[CH]c2cnccn2)ns1 + [H]; 3.882
C-H: FC(F)(F)c1nc(CCc2[c]nccn2)ns1 + [H]; 4.657
C-H: FC(F)(F)c1nc(CCc2cn[c]cn2)ns1 + [H]; 4.677
C-H: FC(F)(F)c1nc(CCc2cnc[c]n2)ns1 + [H]; 4.656